Effects of one substituent, computed (gas phase, 298.15 K, ±2 kJ/mol)

Bond dissociation enthalpy:

substituent,molecule,product,bond dissociation enthalpy (kJ/mol)
ethyl,CCCC(=O)Nc1cccc(N(C)C)c1,CCCC(=O)Nc1[c]c(N(C)C)ccc1 + [H],465.4
methoxycarbonyl,COC(=O)CC(=O)Nc1cccc(N(C)C)c1,COC(=O)CC(=O)Nc1[c]c(N(C)C)ccc1 + [H],465.7
cyclopropyl,CN(C)c1cccc(NC(=O)CC2CC2)c1,CN(C)c1[c]c(NC(=O)CC2CC2)ccc1 + [H],465.7
dimethylamino,CN(C)CC(=O)Nc1cccc(N(C)C)c1,CN(C)CC(=O)Nc1[c]c(N(C)C)ccc1 + [H],466.7
fluoro,CN(C)c1cccc(NC(=O)CF)c1,CN(C)c1[c]c(NC(=O)CF)ccc1 + [H],467.1
methoxy,COCC(=O)Nc1cccc(N(C)C)c1,COCC(=O)Nc1[c]c(N(C)C)ccc1 + [H],466.5
formyl,CN(C)c1cccc(NC(=O)CC=O)c1,CN(C)c1[c]c(NC(=O)CC=O)ccc1 + [H],465.4
acetoxy,CC(=O)OCC(=O)Nc1cccc(N(C)C)c1,CC(=O)OCC(=O)Nc1[c]c(N(C)C)ccc1 + [H],467.1
carbamoyl,CN(C)c1cccc(NC(=O)CC(N)=O)c1,CN(C)c1[c]c(NC(=O)CC(N)=O)ccc1 + [H],465.7
trifluoromethyl,CN(C)c1cccc(NC(=O)CC(F)(F)F)c1,CN(C)c1[c]c(NC(=O)CC(F)(F)F)ccc1 + [H],466.1
H,CC(=O)Nc1cccc(N(C)C)c1,CC(=O)Nc1[c]c(N(C)C)ccc1 + [H],465.6
hydroxymethyl,CN(C)c1cccc(NC(=O)CCO)c1,CN(C)c1[c]c(NC(=O)CCO)ccc1 + [H],465.9

substituent,molecule,product,bond dissociation enthalpy (kJ/mol)
H,O=C(O)Nc1ccco1,O=[C]O + [NH]c1ccco1,319.6
trifluoromethoxy,O=C(O)N(OC(F)(F)F)c1ccco1,O=[C]O + FC(F)(F)O[N]c1ccco1,258.1
carbamoyl,NC(=O)N(C(=O)O)c1ccco1,NC(=O)[N]c1ccco1 + O=[C]O,316.3
fluoro,O=C(O)N(F)c1ccco1,O=[C]O + F[N]c1ccco1,263.3
hydroxymethyl,O=C(O)N(CO)c1ccco1,O=[C]O + OC[N]c1ccco1,321.1
4-fluorophenyl,O=C(O)N(c1ccc(F)cc1)c1ccco1,O=[C]O + Fc1ccc([N]c2ccco2)cc1,290.0
2-oxopropyl,CC(=O)CN(C(=O)O)c1ccco1,CC(=O)C[N]c1ccco1 + O=[C]O,314.0

Proton affinity:

substituent,molecule,product,proton affinity (kJ/mol)
trifluoromethyl,NCN1CCN(C(F)(F)F)CC1,NCN1CC[NH+](C(F)(F)F)CC1,874.6
chloro,NCN1CCN(Cl)CC1,NCN1CC[NH+](Cl)CC1,900.7
H,NCN1CCNCC1,NCN1CC[NH2+]CC1,956.3
cyclopropyl,NCN1CCN(C2CC2)CC1,NCN1CC[NH+](C2CC2)CC1,976.4
fluoro,NCN1CCN(F)CC1,NCN1CC[NH+](F)CC1,888.7
hydroxymethyl,NCN1CCN(CO)CC1,NCN1CC[NH+](CO)CC1,964.1
ethynyl,C#CN1CCN(CN)CC1,C#C[NH+]1CCN(CN)CC1,918.0
acetoxy,CC(=O)ON1CCN(CN)CC1,CC(=O)O[NH+]1CCN(CN)CC1,947.6
bromo,NCN1CCN(Br)CC1,NCN1CC[NH+](Br)CC1,929.4
nitro,NCN1CCN([N+](=O)[O-])CC1,NCN1CC[NH+]([N+](=O)[O-])CC1,864.4
phenyl,NCN1CCN(c2ccccc2)CC1,NCN1CC[NH+](c2ccccc2)CC1,971.2
methyl,CN1CCN(CN)CC1,C[NH+]1CCN(CN)CC1,978.5